**Enthalpies of isomers (computed, gas phase, 298.15 K)**

C13H17NO2 (±1.1 kJ/mol)

| isomer | relative enthalpy (kJ/mol) |
| --- | --- |
| C=C[C@H](OC/C=C/CN)Oc1ccccc1 | 0 |
| C=C[C@H](OC/C=C\CN)Oc1ccccc1 | 7 |

C10H13N3 (±2 kJ/mol)

| isomer | relative enthalpy (kJ/mol) |
| --- | --- |
| Cc1nc2ccc(N(C)C)cc2[nH]1 | 0 |
| N#CC(N)(N)CCc1ccccc1 | 25 |
| N#Cc1ccc([C@H](N)CCN)cc1 | 32 |
| CN(C)c1ccc2c(N)c[nH]c2c1 | 49 |
| CN(C)CNc1cccc(C#N)c1 | 78 |
| C#Cc1cc(CN)nc(C(C)C)n1 | 166 |

C18H25NOS2 (±4 kJ/mol)

| isomer | relative enthalpy (kJ/mol) |
| --- | --- |
| CS[C@H]1CCC[C@H](NC(=O)c2ccccc2)[C@@H]2SCCC[C@H]21 | 0 |
| CSc1ccccc1N(C)[C@H]1CS[C@@]23CCO[C@H]2CCC[C@@H]13 | 123 |
| C/C(=C/N(CC1CCSCC1)[C@H]1CSCO1)c1ccccc1 | 156 |

C7H11NO2 (±0.8 kJ/mol)

| isomer | relative enthalpy (kJ/mol) |
| --- | --- |
| C=C(C)C/N=C/CC(=O)O | 0 |
| C=C(C)C/N=C\CC(=O)O | 19 |

C7H14O (±0.8 kJ/mol)

| isomer | relative enthalpy (kJ/mol) |
| --- | --- |
| CC/C(C)=C\CCO | 0 |
| CC/C(C)=C/CCO | 0 |

C16H18N2O (±1.2 kJ/mol)

| isomer | relative enthalpy (kJ/mol) |
| --- | --- |
| c1ccc2c(O[C@H]3CNC[C@@H]4CC[C@@H]43)cncc2c1 | 0 |
| c1ccc2c(O[C@H]3CNC[C@H]4CC[C@H]43)cncc2c1 | 2 |
| c1ccc2c(O[C@H]3CNC[C@H]4CC[C@@H]43)cncc2c1 | 26 |
| c1ccc2c(O[C@H]3CNC[C@@H]4CC[C@H]43)cncc2c1 | 39 |

C11H24N2S (±1 kJ/mol)

| isomer | relative enthalpy (kJ/mol) |
| --- | --- |
| CN(C)[C@H]1CSNC[C@@H](C(C)(C)C)C1 | 0 |
| CN(C)[C@H]1CSNC[C@H](C(C)(C)C)C1 | 6 |

C9H7F3O (±2 kJ/mol)

| isomer | relative enthalpy (kJ/mol) |
| --- | --- |
| O=CCc1cccc(C(F)(F)F)c1 | 0 |
| FC(F)(F)/C=C/C=C/c1ccco1 | 114 |
| Fc1ccc([C@H]2O[C@@H]2C(F)F)cc1 | 134 |